Calculated enthalpies of homolysis of CC(C)(Br)CBr (gas phase, 298.15 K, ±0.4 kcal/mol)

bond: radicals formed; enthalpy of homolysis (kcal/mol)
- C-Br: C[C](C)CBr + bromine atom ([Br]); 65.9
- C-Br: [CH2]C(C)(C)Br + bromine atom ([Br]); 69.0
- C-C: methyl radical ([CH3]) + C[C](Br)CBr; 86.3
- C-C: C[C](C)Br + [CH2]Br; 88.2
- C-H: CC(C)(Br)[CH]Br + hydrogen atom ([H]); 97.9
- C-H: [CH2]C(C)(Br)CBr + hydrogen atom ([H]); 100.1